# Tautomers, computed (gas phase, 298.15 K, ±0.6 kcal/mol)

| tautomer A | tautomer B | ΔH (A to B) (kcal/mol) | ΔG (A to B) (kcal/mol) | B at equilibrium (%) |
| --- | --- | --- | --- | --- |
| O=C(O)N1CCC(=[N+]([O-])O)C=C1O | O=C(O)N1CCC([N+](=O)[O-])CC1=O | -21.7 | -21.4 | >99 |
| O=C(O)N1CCC([N+](=O)[O-])C=C1O | O=C(O)N1CCC([N+](=O)[O-])CC1=O | -18.1 | -17.8 | >99 |
| O=C(O)N1CCC(=[N+]([O-])O)CC1=O | O=C(O)N1CCC([N+](=O)[O-])CC1=O | -10.5 | -10.2 | >99 |
| O=C(O)N1CCC(c2ccccc2)C=C1O | O=C(O)N1CCC(c2ccccc2)CC1=O | -18.2 | -17.8 | >99 |
| OC1=NCCC(Br)C1 | O=C1CC(Br)CCN1 | -9.2 | -9.5 | >99 |
| OC1=CC(Br)CCN1 | O=C1CC(Br)CCN1 | -18.0 | -18.0 | >99 |